# Calculated conformers (gas phase, atoms numbered as in the SMILES, hydrogens last, ±0.004 eV)

## CSCOC(=O)c1cccc(C(C)=O)c1

{"conformer": "1", "shape": "C1-S2-C3-O4 71°; S2-C3-O4-C5 82°; C3-O4-C5-O6 4°; O4-C5-C7-C8 179°; C10-C11-C12-C13 180°", "delta_e_ev": 0.000}
{"conformer": "2", "shape": "C1-S2-C3-O4 70°; S2-C3-O4-C5 -179°; C3-O4-C5-O6 0°; O4-C5-C7-C8 2°; C10-C11-C12-C13 179°", "delta_e_ev": 0.018}
{"conformer": "3", "shape": "C1-S2-C3-O4 -71°; S2-C3-O4-C5 170°; C3-O4-C5-O6 1°; O4-C5-C7-C8 -3°; C10-C11-C12-C13 -180°", "delta_e_ev": 0.020}
{"conformer": "4", "shape": "C1-S2-C3-O4 -80°; S2-C3-O4-C5 99°; C3-O4-C5-O6 0°; O4-C5-C7-C8 -176°; C10-C11-C12-C13 0°", "delta_e_ev": 0.022}
{"conformer": "5", "shape": "C1-S2-C3-O4 -71°; S2-C3-O4-C5 168°; C3-O4-C5-O6 1°; O4-C5-C7-C8 176°; C10-C11-C12-C13 178°", "delta_e_ev": 0.025}

## C=Cc1ccncc1C(C)=O

{"conformer": "1", "shape": "C1-C2-C3-C4 33°; C7-C8-C9-C10 19°", "delta_e_ev": 0.000}
{"conformer": "2", "shape": "C1-C2-C3-C4 144°; C7-C8-C9-C10 118°", "delta_e_ev": 0.085}

## O=C(O)COC(=O)c1cccc(O)c1

{"conformer": "1", "shape": "O1-C2-O3-H15 -1°; O1-C2-C4-O5 5°; C2-C4-O5-C6 74°; C4-O5-C6-O7 4°; O5-C6-C8-C9 2°", "delta_e_ev": 0.000}
{"conformer": "2", "shape": "O1-C2-O3-H15 -1°; O1-C2-C4-O5 6°; C2-C4-O5-C6 75°; C4-O5-C6-O7 4°; O5-C6-C8-C9 -173°", "delta_e_ev": 0.013}
{"conformer": "3", "shape": "O1-C2-O3-H15 0°; O1-C2-C4-O5 6°; C2-C4-O5-C6 75°; C4-O5-C6-O7 4°; O5-C6-C8-C9 6°", "delta_e_ev": 0.029}
{"conformer": "4", "shape": "O1-C2-O3-H15 2°; O1-C2-C4-O5 -170°; C2-C4-O5-C6 72°; C4-O5-C6-O7 1°; O5-C6-C8-C9 3°", "delta_e_ev": 0.030}
{"conformer": "5", "shape": "O1-C2-O3-H15 0°; O1-C2-C4-O5 0°; C2-C4-O5-C6 -179°; C4-O5-C6-O7 0°; O5-C6-C8-C9 0°", "delta_e_ev": 0.054}

## FC(F)C[C@@H](Br)c1ccc(Cl)cc1

{"conformer": "1", "shape": "F1-C2-C4-C5 60°; C2-C4-C5-Br6 64°; C4-C5-C7-C8 122°", "delta_e_ev": 0.000}
{"conformer": "2", "shape": "F1-C2-C4-C5 -176°; C2-C4-C5-Br6 177°; C4-C5-C7-C8 -58°", "delta_e_ev": 0.010}
{"conformer": "3", "shape": "F1-C2-C4-C5 -54°; C2-C4-C5-Br6 167°; C4-C5-C7-C8 126°", "delta_e_ev": 0.078}
{"conformer": "4", "shape": "F1-C2-C4-C5 168°; C2-C4-C5-Br6 -63°; C4-C5-C7-C8 97°", "delta_e_ev": 0.129}
{"conformer": "5", "shape": "F1-C2-C4-C5 -61°; C2-C4-C5-Br6 83°; C4-C5-C7-C8 -50°", "delta_e_ev": 0.137}

## CO/C(=N/O[C@@H](CCO)C[C@@H]1CC[C@@H]1Cl)N1CCCC1

{"conformer": "1", "shape": "C1-O2-C3-N4 -8°; C3-N4-O5-C6 -177°; N4-O5-C6-C7 87°; O5-C6-C7-C8 -53°; C6-C7-C8-O9 -54°; hydrogen bond O9-H···N4 2.04 Å", "delta_e_ev": 0.000}
{"conformer": "2", "shape": "C1-O2-C3-N4 -9°; C3-N4-O5-C6 -150°; N4-O5-C6-C7 75°; O5-C6-C7-C8 57°; C6-C7-C8-O9 -74°; hydrogen bond O9-H···O5 2.15 Å", "delta_e_ev": 0.046}
{"conformer": "3", "shape": "C1-O2-C3-N4 -5°; C3-N4-O5-C6 171°; N4-O5-C6-C7 -65°; O5-C6-C7-C8 -167°; C6-C7-C8-O9 57°", "delta_e_ev": 0.123}
{"conformer": "4", "shape": "C1-O2-C3-N4 -7°; C3-N4-O5-C6 -166°; N4-O5-C6-C7 -62°; O5-C6-C7-C8 -55°; C6-C7-C8-O9 -62°", "delta_e_ev": 0.138}
{"conformer": "5", "shape": "C1-O2-C3-N4 6°; C3-N4-O5-C6 169°; N4-O5-C6-C7 163°; O5-C6-C7-C8 64°; C6-C7-C8-O9 -174°", "delta_e_ev": 0.206}

## CO/C(=N/O[C@@H](CCO)C[C@@H]1CC[C@H]1Cl)N1CCCC1

{"conformer": "1", "shape": "C1-O2-C3-N4 6°; C3-N4-O5-C6 157°; N4-O5-C6-C7 86°; O5-C6-C7-C8 -74°; C6-C7-C8-O9 74°; hydrogen bond O9-H···N4 1.87 Å", "delta_e_ev": 0.000}
{"conformer": "2", "shape": "C1-O2-C3-N4 -6°; C3-N4-O5-C6 134°; N4-O5-C6-C7 56°; O5-C6-C7-C8 42°; C6-C7-C8-O9 -89°; hydrogen bond O9-H···N4 1.90 Å", "delta_e_ev": 0.151}
{"conformer": "3", "shape": "C1-O2-C3-N4 4°; C3-N4-O5-C6 154°; N4-O5-C6-C7 72°; O5-C6-C7-C8 -90°; C6-C7-C8-O9 76°; hydrogen bond O9-H···N4 1.83 Å", "delta_e_ev": 0.200}
{"conformer": "4", "shape": "C1-O2-C3-N4 5°; C3-N4-O5-C6 172°; N4-O5-C6-C7 168°; O5-C6-C7-C8 -78°; C6-C7-C8-O9 71°", "delta_e_ev": 0.217}
{"conformer": "5", "shape": "C1-O2-C3-N4 7°; C3-N4-O5-C6 147°; N4-O5-C6-C7 60°; O5-C6-C7-C8 47°; C6-C7-C8-O9 -180°", "delta_e_ev": 0.220}